# Isomers, computed (gas phase, 298.15 K)

## C6H7BrO4 (±0.9 kJ/mol)

isomer: ΔH relative to the lowest isomer listed (kJ/mol)
CC(=O)O[C@H](O)/C=C/C(=O)Br: 0.0
CC(=O)O[C@H](O)/C=C\C(=O)Br: 9.1

## C5H9ClNOP (±1.7 kJ/mol)

CP(C)C[C@](O)(Cl)C#N: 0.0
CP(C)/C=N/C(=O)CCl: 14.1

## C8H10O3 (±0.9 kJ/mol)

C#CC[C@H]1C(=O)OC[C@@H]1CO: 0.0
C#CC[C@H]1C(=O)OC[C@H]1CO: 4.4

## C13H11NO2 (±1.1 kJ/mol)

CC(=O)O[C@H]1[C@H]2[C@H](c3ccc(C#N)cc3)[C@@H]12: 0.0
CC(=O)O[C@@H]1[C@H]2[C@H](c3ccc(C#N)cc3)[C@@H]12: 9.8

## C11H14N6OS (±1.2 kJ/mol)

C[C@H](c1nncs1)[C@]12NCC[C@H]1c1onnc1CN2: 0.0
C[C@H](c1nncs1)[C@@]12NCC[C@@H]1c1onnc1CN2: 0.1
C[C@H](c1nncs1)[C@@]12NCC[C@H]1c1onnc1CN2: 44.4
C[C@H](c1nncs1)[C@]12NCC[C@@H]1c1onnc1CN2: 47.2

## C11H14O2 (±1 kJ/mol)

COc1ccc(/C=C/[C@H](C)O)cc1: 0.0
COc1ccc(/C=C\[C@H](C)O)cc1: 9.7

## C5H10FNO4 (±2 kJ/mol)

COC(CCF)(OC)[N+](=O)[O-]: 0.0
COC(CF)(C[N+](=O)[O-])OC: 6.4

## C11H11FN2O (±1 kJ/mol)

CO/C(Cc1ccc(C#N)cc1)=N/CF: 0.0
CO/C(Cc1ccc(C#N)cc1)=N\CF: 16.4